Isomers (computed, gas phase, 298.15 K)

C7H9BrO (±0.018 eV):

{"isomer": "CC(=O)C[C@H]1[C@@H]2[C@H](Br)[C@H]12", "relative_enthalpy_ev": 1.113}
{"isomer": "C#CC[C@H](Br)C[C@@H]1CO1", "relative_enthalpy_ev": 1.839}
{"isomer": "C=CC(C=C)O/C=C\\Br", "relative_enthalpy_ev": 1.332}
{"isomer": "Br/C(=C\\[C@H]1CO1)C1CC1", "relative_enthalpy_ev": 1.611}
{"isomer": "CC(=O)C/C=C/C=C\\Br", "relative_enthalpy_ev": 0.000}
{"isomer": "C=CC/C=C/C(=O)CBr", "relative_enthalpy_ev": 0.248}
{"isomer": "C=CCC(=O)/C=C/CBr", "relative_enthalpy_ev": 0.213}
{"isomer": "C#C[C@H](Br)CCC(C)=O", "relative_enthalpy_ev": 0.659}

C12H22N2 (±0.01 eV):

{"isomer": "C[C@H]1CCCC[C@H]1/C=N\\[C@@H]1CCNC1", "relative_enthalpy_ev": 0.112}
{"isomer": "C[C@H]1CCCC[C@H]1/C=N/[C@@H]1CCNC1", "relative_enthalpy_ev": 0.017}
{"isomer": "C[C@H]1CCCC[C@H]1/C=N/[C@H]1CCNC1", "relative_enthalpy_ev": 0.000}
{"isomer": "C[C@H]1CCCC[C@H]1/C=N\\[C@H]1CCNC1", "relative_enthalpy_ev": 0.129}

C5H7O3P (±0.008 eV):

{"isomer": "C#CC/C=C/P(=O)(O)O", "relative_enthalpy_ev": 0.000}
{"isomer": "C#CC/C=C\\P(=O)(O)O", "relative_enthalpy_ev": 0.093}

C8H17ClO2Si (±0.02 eV):

{"isomer": "C[Si](C)(C)[C@H](Cl)CCCC(=O)O", "relative_enthalpy_ev": 0.000}
{"isomer": "C[Si](C)(C)CC(=O)C[C@H](O)CCl", "relative_enthalpy_ev": 0.503}

C9H9NO2 (±0.02 eV):

{"isomer": "CC#C/C(O)=C/C(=O)CCC#N", "relative_enthalpy_ev": 1.783}
{"isomer": "C#CCCC(=O)/C=C(\\O)CC#N", "relative_enthalpy_ev": 1.938}
{"isomer": "CC(=O)/C=C(\\O)c1ccncc1", "relative_enthalpy_ev": 0.000}
{"isomer": "O=CCC(=O)Cc1ccncc1", "relative_enthalpy_ev": 0.468}

C14H20ClN3O3 (±0.013 eV):

{"isomer": "O=C(N[C@H](O)C[C@H]1C[C@@H](Cl)C[C@@H](NO)N1)c1ccccc1", "relative_enthalpy_ev": 0.000}
{"isomer": "O=C(N[C@H](O)C[C@H]1C[C@H](Cl)C[C@H](NO)N1)c1ccccc1", "relative_enthalpy_ev": 0.255}
{"isomer": "O=C(N[C@H](O)C[C@H]1C[C@H](Cl)C[C@@H](NO)N1)c1ccccc1", "relative_enthalpy_ev": 0.163}
{"isomer": "O=C(N[C@H](O)C[C@H]1C[C@@H](Cl)C[C@H](NO)N1)c1ccccc1", "relative_enthalpy_ev": 0.258}

C8H9BO5 (±0.01 eV):

{"isomer": "O=C(/C=C\\c1ccco1)OCB(O)O", "relative_enthalpy_ev": 0.243}
{"isomer": "O=C(/C=C/c1ccco1)OCB(O)O", "relative_enthalpy_ev": 0.000}

C6H13FN2 (±0.008 eV):

{"isomer": "C[C@H]1CNC[C@]1(F)CN", "relative_enthalpy_ev": 0.000}
{"isomer": "C[C@H]1CNC[C@@]1(F)CN", "relative_enthalpy_ev": 0.009}